# Calculated tautomeric equilibria (isolated molecules, 298.15 K, ±2 kJ/mol)

| tautomer A | tautomer B | ΔH (A to B) (kJ/mol) | ΔG (A to B) (kJ/mol) | B at equilibrium (%) |
| --- | --- | --- | --- | --- |
| O=Cc1ccc2c(O)c[nH]c2c1 | O=CC1=CCC2=C(C1)N=CC2=O | 131.5 | 133.4 | <1 |
| O=Cc1ccc2c(O)c[nH]c2c1 | O=CC1=CC2=NCC(=O)C2C=C1 | 112.6 | 115.5 | <1 |
| O=Cc1ccc2c(O)c[nH]c2c1 | O=CC1=CC2=C(CC1)C(=O)C=N2 | 136.5 | 138.7 | <1 |
| O=Cc1ccc2c(O)c[nH]c2c1 | OC=c1ccc2c(c1)N=CC=2O | 112.1 | 116.2 | <1 |
| CC(=O)OC1C(=O)NC(=O)C1CN | C=C(O)OC1=C(O)N=C(O)C1CN | 251.7 | 252.7 | <1 |
| CC(=O)OC1C(=O)NC(=O)C1CN | C=C(O)OC1=C(O)NC(=O)C1CN | 200.0 | 203.5 | <1 |
| CC(=O)OC1C(=O)NC(=O)C1CN | CC(=O)OC1=C(O)N=C(O)C1CN | 146.1 | 145.3 | <1 |
| CC(=O)OC1C(=O)NC(=O)C1CN | C=C(O)OC1C(=O)N=C(O)C1CN | 180.3 | 183.9 | <1 |
| NC(Cl)C1(C=NO)CCNCO1 | NC(Cl)C1(CN=O)CCNCO1 | 85.2 | 85.5 | <1 |
| CCN1C(C(=O)Oc2cc3c(Cl)cccc3cc2C)C1C(C)(C)C | CCN1C(=C(O)Oc2cc3c(Cl)cccc3cc2C)C1C(C)(C)C | 145.7 | 143.7 | <1 |